Computed effects of one substituent (isolated molecules, 298.15 K, from a machine-learned potential, ±0.02 eV)

**Bond dissociation enthalpy**

substituent: molecule; product; bond dissociation enthalpy (eV)
dimethylamino: dimethylaminobenzene, CN(C)c1ccccc1; CN(C)c1[c]cccc1 + [H]; 4.819
methylthio: methylthiobenzene, CSc1ccccc1; CSc1[c]cccc1 + [H]; 4.822
isopropyl: isopropylbenzene, CC(C)c1ccccc1; CC(C)c1[c]cccc1 + [H]; 4.852
cyclopropyl: cyclopropylbenzene, c1ccc(C2CC2)cc1; [c]1ccccc1C1CC1 + [H]; 4.857
vinyl: styrene, C=Cc1ccccc1; C=Cc1[c]cccc1 + [H]; 4.862
aminomethyl: aminomethylbenzene, NCc1ccccc1; NCc1[c]cccc1 + [H]; 4.873
ethyl: ethylbenzene, CCc1ccccc1; CCc1[c]cccc1 + [H]; 4.877
phenyl: biphenyl, c1ccc(-c2ccccc2)cc1; [c]1ccccc1-c1ccccc1 + [H]; 4.880
benzyl: benzylbenzene, c1ccc(Cc2ccccc2)cc1; [c]1ccccc1Cc1ccccc1 + [H]; 4.881
hydroxymethyl: benzyl alcohol, OCc1ccccc1; OCc1[c]cccc1 + [H]; 4.885
mercapto: thiophenol, Sc1ccccc1; Sc1[c]cccc1 + [H]; 4.891
acetamido: acetamidobenzene, CC(=O)Nc1ccccc1; CC(=O)Nc1[c]cccc1 + [H]; 4.895
amino: aniline, Nc1ccccc1; Nc1[c]cccc1 + [H]; 4.907
hydroxy: phenol, Oc1ccccc1; Oc1[c]cccc1 + [H]; 4.910
methoxycarbonyl: methoxycarbonylbenzene, COC(=O)c1ccccc1; COC(=O)c1[c]cccc1 + [H]; 4.929
carboxy: benzoic acid, O=C(O)c1ccccc1; O=C(O)c1[c]cccc1 + [H]; 4.936
acetoxy: phenyl acetate, CC(=O)Oc1ccccc1; CC(=O)Oc1[c]cccc1 + [H]; 4.939
trifluoromethyl: trifluoromethylbenzene, FC(F)(F)c1ccccc1; FC(F)(F)c1[c]cccc1 + [H]; 4.947
chloro: chlorobenzene, Clc1ccccc1; Clc1[c]cccc1 + [H]; 4.963
cyano: benzonitrile, N#Cc1ccccc1; N#Cc1[c]cccc1 + [H]; 4.966

acetyl: CC(=O)CCc1cccc(C(C)=O)c1; CC(=O)CCc1[c]ccc(C(C)=O)c1 + [H]; 4.872
benzyl: CC(=O)c1cccc(CCCc2ccccc2)c1; CC(=O)c1cc[c]c(CCCc2ccccc2)c1 + [H]; 4.873
acetamido: CC(=O)NCCc1cccc(C(C)=O)c1; CC(=O)NCCc1[c]ccc(C(C)=O)c1 + [H]; 4.874
carboxy: CC(=O)c1cccc(CCC(=O)O)c1; CC(=O)c1cc[c]c(CCC(=O)O)c1 + [H]; 4.876
methoxycarbonyl: COC(=O)CCc1cccc(C(C)=O)c1; COC(=O)CCc1[c]ccc(C(C)=O)c1 + [H]; 4.877
methoxy: COCCc1cccc(C(C)=O)c1; COCCc1[c]ccc(C(C)=O)c1 + [H]; 4.877
isopropyl: CC(=O)c1cccc(CCC(C)C)c1; CC(=O)c1cc[c]c(CCC(C)C)c1 + [H]; 4.881
methylthio: CSCCc1cccc(C(C)=O)c1; CSCCc1[c]ccc(C(C)=O)c1 + [H]; 4.881
cyclopropyl: CC(=O)c1cccc(CCC2CC2)c1; CC(=O)c1cc[c]c(CCC2CC2)c1 + [H]; 4.881
ethynyl: C#CCCc1cccc(C(C)=O)c1; C#CCCc1[c]ccc(C(C)=O)c1 + [H]; 4.881
amino: CC(=O)c1cccc(CCN)c1; CC(=O)c1cc[c]c(CCN)c1 + [H]; 4.882
vinyl: C=CCCc1cccc(C(C)=O)c1; C=CCCc1[c]ccc(C(C)=O)c1 + [H]; 4.882
ethyl: CCCCc1cccc(C(C)=O)c1; CCCCc1[c]ccc(C(C)=O)c1 + [H]; 4.883
fluoro: CC(=O)c1cccc(CCF)c1; CC(=O)c1cc[c]c(CCF)c1 + [H]; 4.884
mercapto: CC(=O)c1cccc(CCS)c1; CC(=O)c1cc[c]c(CCS)c1 + [H]; 4.884
methyl: CCCc1cccc(C(C)=O)c1; CCCc1[c]ccc(C(C)=O)c1 + [H]; 4.885
H: CCc1cccc(C(C)=O)c1; CCc1[c]ccc(C(C)=O)c1 + [H]; 4.885
tert-butyl: CC(=O)c1cccc(CCC(C)(C)C)c1; CC(=O)c1cc[c]c(CCC(C)(C)C)c1 + [H]; 4.885
acetoxy: CC(=O)OCCc1cccc(C(C)=O)c1; CC(=O)OCCc1[c]ccc(C(C)=O)c1 + [H]; 4.886
nitro: CC(=O)c1cccc(CC[N+](=O)[O-])c1; CC(=O)c1cc[c]c(CC[N+](=O)[O-])c1 + [H]; 4.887

**Loss of carbon dioxide**

substituent: molecule; product; reaction enthalpy (eV)
fluoro: CC(CF)C(=O)O; CCCF + O=C=O; -0.301
chloro: CC(CCl)C(=O)O; CCCCl + O=C=O; -0.296
dimethylphosphino: CC(CP(C)C)C(=O)O; CCCP(C)C + O=C=O; -0.264
mercapto: CC(CS)C(=O)O; CCCS + O=C=O; -0.255
H: CC(C)C(=O)O; CCC + O=C=O; -0.243
ethyl: CCCC(C)C(=O)O; CCCCC + O=C=O; -0.235
cyclopropyl: CC(CC1CC1)C(=O)O; CCCC1CC1 + O=C=O; -0.227
methoxycarbonyl: COC(=O)CC(C)C(=O)O; CCCC(=O)OC + O=C=O; -0.224
2-oxopropyl: CC(=O)CCC(C)C(=O)O; CCCCC(C)=O + O=C=O; -0.208
acetamido: CC(=O)NCC(C)C(=O)O; CCCNC(C)=O + O=C=O; -0.156